Calculated enthalpies of isomers (isolated molecules, 298.15 K, from a machine-learned potential, ±1 kJ/mol):

C5H5NO2:

isomer                   ΔH relative to the lowest isomer listed (kJ/mol)
C#C/C(C)=C\[N+](=O)[O-]  0.8
C#C/C(C)=C/[N+](=O)[O-]  0.0

C12H21N:

isomer                             ΔH relative to the lowest isomer listed (kJ/mol)
C1CNCC[C@@H]2C[C@H]3CCC[C@@]32C1   139.1
C1CNCC[C@@H]2C[C@@H]3CCC[C@@]23C1  103.4
C1CNCC[C@@H]2C[C@H]3CCC[C@]32C1    0.2
C1CNCC[C@@H]2C[C@@H]3CCC[C@]23C1   0.0

C9H11NO3S:

isomer                             ΔH relative to the lowest isomer listed (kJ/mol)
C[S@@](=O)CC(=O)[C@@H](O)c1ccncc1  3.5
C[S@@](=O)CC(=O)[C@H](O)c1ccncc1   0.0

C11H11F3O:

isomer                      ΔH relative to the lowest isomer listed (kJ/mol)
OCC/C=C\c1cccc(C(F)(F)F)c1  9.4
OCC/C=C/c1cccc(C(F)(F)F)c1  0.0